**Proton affinities (computed, gas phase, 298.15 K, from a machine-learned potential, ±2 kJ/mol)**

**CCCOC(=O)CCl**

| ion formed | atom | proton affinity (kJ/mol) |
| --- | --- | --- |
| CCCOC(=[OH+])CCl | O | 830.5 |
| CCC[OH+]C(=O)CCl | O | 753.5 |

**Sc1c[nH]c(C2CC2)n1**

| ion formed | atom | proton affinity (kJ/mol) |
| --- | --- | --- |
| Sc1c[nH]c(C2CC2)[nH+]1 | N | 963.6 |
| [SH2+]c1c[nH]c(C2CC2)n1 | S | 823.0 |